# Calculated bond strengths (isolated molecules, 298.15 K, some bonds left out, ±2 kJ/mol)

## CN(C)C(=O)C1CO1

bond  radicals formed            bond dissociation enthalpy (kJ/mol)
C-N   [CH3] + C[N]C(=O)C1CO1     366.0
C-C   CN(C)[C]=O + [CH]1CO1      370.5
C-N   C[N]C + O=[C]C1CO1         380.6
C-H   [CH2]N(C)C(=O)C1CO1 + [H]  388.6
C-H   CN(C)C(=O)[C]1CO1 + [H]    414.2
C-H   CN(C)C(=O)C1[CH]O1 + [H]   439.0

## COc1ccc(C(=O)C2CO2)cc1

bond  radicals formed                   bond dissociation enthalpy (kJ/mol)
C-O   [CH3] + [O]c1ccc(C(=O)C2CO2)cc1   279.2
C-C   COc1ccc([C]=O)cc1 + [CH]1CO1      361.0
C-H   COc1ccc(C(=O)[C]2CO2)cc1 + [H]    399.2
C-H   [CH2]Oc1ccc(C(=O)C2CO2)cc1 + [H]  411.1
C-C   COc1cc[c]cc1 + O=[C]C1CO1         417.3
C-O   C[O] + O=C(c1cc[c]cc1)C1CO1       431.8
C-H   COc1ccc(C(=O)C2[CH]O2)cc1 + [H]   434.2
C-H   COc1c[c]c(C(=O)C2CO2)cc1 + [H]    463.6
C-H   COc1[c]cc(C(=O)C2CO2)cc1 + [H]    471.4

## CS(=O)(=O)C(=O)C1CO1

bond  radicals formed                 bond dissociation enthalpy (kJ/mol)
C-S   C[S](=O)=O + O=[C]C1CO1         240.4
C-S   [CH3] + O=C(C1CO1)[S](=O)=O     286.8
C-H   CS(=O)(=O)C(=O)[C]1CO1 + [H]    397.1
C-H   CS(=O)(=O)C(=O)C1[CH]O1 + [H]   438.3
C-H   [CH2]S(=O)(=O)C(=O)C1CO1 + [H]  439.6

## CSC(=O)C1CO1

bond  radicals formed         bond dissociation enthalpy (kJ/mol)
C-S   C[S] + O=[C]C1CO1       321.8
C-S   [CH3] + O=C([S])C1CO1   324.1
C-C   CS[C]=O + [CH]1CO1      366.2
C-H   [CH2]SC(=O)C1CO1 + [H]  406.9
C-H   CSC(=O)[C]1CO1 + [H]    422.2
C-H   CSC(=O)C1[CH]O1 + [H]   436.7

## C[Si](C)(C)C(=O)C1CO1

bond  radicals formed                  bond dissociation enthalpy (kJ/mol)
C-Si  C[Si](C)C + O=[C]C1CO1           333.2
C-C   C[Si](C)(C)[C]=O + [CH]1CO1      337.5
C-Si  [CH3] + C[Si](C)C(=O)C1CO1       376.3
C-H   C[Si](C)(C)C(=O)[C]1CO1 + [H]    402.4
C-H   [CH2][Si](C)(C)C(=O)C1CO1 + [H]  419.1
C-H   C[Si](C)(C)C(=O)C1[CH]O1 + [H]   436.1

## Cc1ccc(C(=O)C2CO2)cc1

bond  radicals formed                  bond dissociation enthalpy (kJ/mol)
C-C   Cc1ccc([C]=O)cc1 + [CH]1CO1      364.9
C-H   [CH2]c1ccc(C(=O)C2CO2)cc1 + [H]  375.3
C-H   Cc1ccc(C(=O)[C]2CO2)cc1 + [H]    401.7
C-C   Cc1cc[c]cc1 + O=[C]C1CO1         414.7
C-H   Cc1ccc(C(=O)C2[CH]O2)cc1 + [H]   437.5
C-C   [CH3] + O=C(c1cc[c]cc1)C1CO1     438.2
C-H   Cc1c[c]c(C(=O)C2CO2)cc1 + [H]    467.4
C-H   Cc1[c]cc(C(=O)C2CO2)cc1 + [H]    475.3

## NC(=O)C(=O)C1CO1

bond  radicals formed            bond dissociation enthalpy (kJ/mol)
C-C   N[C]=O + O=[C]C1CO1        331.9
C-C   NC(=O)[C]=O + [CH]1CO1     382.5
C-H   NC(=O)C(=O)[C]1CO1 + [H]   391.2
C-N   [NH2] + O=[C]C(=O)C1CO1    417.1
C-H   NC(=O)C(=O)C1[CH]O1 + [H]  435.9
N-H   [NH]C(=O)C(=O)C1CO1 + [H]  491.8

## Nc1ccc(C(=O)C2CO2)cc1

bond  radicals formed                 bond dissociation enthalpy (kJ/mol)
C-C   Nc1ccc([C]=O)cc1 + [CH]1CO1     360.6
N-H   [NH]c1ccc(C(=O)C2CO2)cc1 + [H]  387.2
C-H   Nc1ccc(C(=O)[C]2CO2)cc1 + [H]   400.1
C-C   Nc1cc[c]cc1 + O=[C]C1CO1        420.1
C-H   Nc1ccc(C(=O)C2[CH]O2)cc1 + [H]  433.9
C-N   [NH2] + O=C(c1cc[c]cc1)C1CO1    444.3
C-H   Nc1c[c]c(C(=O)C2CO2)cc1 + [H]   463.8
C-H   Nc1[c]cc(C(=O)C2CO2)cc1 + [H]   474.3